## Enthalpies of isomers, calculated (gas phase, 298.15 K)

### C10H14F2O (±1 kJ/mol)

| isomer | relative enthalpy (kJ/mol) |
| --- | --- |
| O=C1[C@H](C(F)F)CC[C@H]1C1CCC1 | 0 |
| O=C1[C@@H](C(F)F)CC[C@H]1C1CCC1 | 0 |

### C11H19N (±0.9 kJ/mol)

| isomer | relative enthalpy (kJ/mol) |
| --- | --- |
| C1C[C@H](C2CC2)N[C@H](C2CC2)C1 | 0 |
| C1C[C@H](C2CC2)N[C@@H](C2CC2)C1 | 10 |

### C12H13NO (±3 kJ/mol)

| isomer | relative enthalpy (kJ/mol) |
| --- | --- |
| CCc1ccc(-c2ccc(N)cc2)o1 | 0 |
| CC(=O)N/C=C/C=C/c1ccccc1 | 10 |
| c1ccc(CCCc2cocn2)cc1 | 18 |
| N#CC[C@H](C=O)CCc1ccccc1 | 26 |
| N[C@@H]1C=C[C@H](Oc2ccccc2)C=C1 | 121 |

### C4H8FNO2 (±0.8 kJ/mol)

| isomer | relative enthalpy (kJ/mol) |
| --- | --- |
| N[C@](O)(F)C[C@@H]1CO1 | 0 |
| N[C@](O)(F)C[C@H]1CO1 | 1 |

### C15H29F3N2O2Si (±1.4 kJ/mol)

| isomer | relative enthalpy (kJ/mol) |
| --- | --- |
| C[Si](C)(C)[C@]12OCCC[C@]1(NO)[C@@H](CN)CCC[C@@H]2C(F)(F)F | 0 |
| C[Si](C)(C)[C@]12OCCC[C@@]1(NO)[C@H](CN)CCC[C@@H]2C(F)(F)F | 5 |
| C[Si](C)(C)[C@]12OCCC[C@]1(NO)[C@@H](CN)CCC[C@H]2C(F)(F)F | 12 |
| C[Si](C)(C)[C@]12OCCC[C@]1(NO)[C@H](CN)CCC[C@@H]2C(F)(F)F | 25 |

### C6H11ClO (±0.8 kJ/mol)

| isomer | relative enthalpy (kJ/mol) |
| --- | --- |
| O[C@H]1CCC[C@H](Cl)C1 | 0 |
| O[C@H]1CCC[C@@H](Cl)C1 | 1 |

### C7H9NO2 (±0.8 kJ/mol)

| isomer | relative enthalpy (kJ/mol) |
| --- | --- |
| C#C/C=C\OCNC(C)=O | 0 |
| C#C/C=C/OCNC(C)=O | 1 |

### C4H7ClN2O (±0.8 kJ/mol)

| isomer | relative enthalpy (kJ/mol) |
| --- | --- |
| CC(=O)N[C@H]1C[N@]1Cl | 0 |
| CC(=O)N[C@H]1C[N@@]1Cl | 7 |